## Conformers, calculated (gas phase, atoms numbered as in the SMILES, hydrogens last, machine-learned potential, ±0.4 kJ/mol)

### O=C(O)CC(=O)C1CC1

conformer	shape	energy above the lowest (kJ/mol)
1	O1-C2-O3-H10 180°; O1-C2-C4-C5 180°; C2-C4-C5-O6 1°; C4-C5-C7-C8 146°; hydrogen bond O3-H···O6 1.71 Å	0.0
2	O1-C2-O3-H10 0°; O1-C2-C4-C5 -86°; C2-C4-C5-O6 -128°; C4-C5-C7-C8 147°	4.9
3	O1-C2-O3-H10 4°; O1-C2-C4-C5 -96°; C2-C4-C5-O6 -1°; C4-C5-C7-C8 146°	5.3
4	O1-C2-O3-H10 0°; O1-C2-C4-C5 -6°; C2-C4-C5-O6 -116°; C4-C5-C7-C8 144°	5.7

17
O=C(O)CC(=O)C1CC1 conformer 1, 0.0 kJ/mol
O 3.621 -1.377 -0.266
C 2.446 -1.338 -0.507
O 1.861 -2.188 -1.346
C 1.564 -0.284 0.155
C 0.089 -0.240 -0.158
O -0.446 -1.028 -0.925
C -0.685 0.818 0.515
C -1.838 1.420 -0.268
C -2.128 0.500 0.857
H 0.906 -1.972 -1.388
H 1.994 0.692 -0.079
H 1.683 -0.393 1.235
H -0.138 1.466 1.183
H -2.009 2.476 -0.132
H -1.967 1.036 -1.268
H -2.502 0.913 1.780
H -2.451 -0.499 0.610

17
O=C(O)CC(=O)C1CC1 conformer 2, 4.9 kJ/mol
O -2.450 0.868 0.481
C -1.500 1.073 1.190
O -1.507 0.822 2.512
C -0.166 1.595 0.728
C 0.739 0.467 0.238
O 1.861 0.347 0.679
C 0.189 -0.431 -0.802
C 1.176 -0.986 -1.809
C 0.643 -1.877 -0.750
H -2.381 0.467 2.717
H 0.348 2.117 1.528
H -0.354 2.263 -0.111
H -0.818 -0.231 -1.134
H 0.813 -1.107 -2.817
H 2.193 -0.642 -1.699
H 1.305 -2.123 0.066
H -0.091 -2.621 -1.017

17
O=C(O)CC(=O)C1CC1 conformer 3, 5.3 kJ/mol
O 2.320 2.498 -0.533
C 1.540 1.808 -1.129
O 1.779 1.309 -2.356
C 0.193 1.387 -0.616
C 0.258 0.009 0.022
O 1.287 -0.628 0.066
C -1.017 -0.499 0.582
C -1.243 -1.995 0.496
C -0.913 -1.383 1.807
H 2.678 1.571 -2.586
H -0.145 2.104 0.131
H -0.538 1.358 -1.425
H -1.878 0.147 0.498
H -0.462 -2.549 -0.000
H -2.255 -2.321 0.317
H 0.088 -1.531 2.183
H -1.694 -1.283 2.544

17
O=C(O)CC(=O)C1CC1 conformer 4, 5.7 kJ/mol
O 1.516 -0.046 -1.744
C 1.010 1.041 -1.675
O 1.469 2.108 -2.359
C -0.189 1.408 -0.844
C -0.813 0.205 -0.165
O -1.939 -0.143 -0.451
C -0.009 -0.486 0.867
C -0.771 -1.032 2.060
C -0.248 -1.968 1.033
H 2.228 1.797 -2.869
H -0.930 1.890 -1.478
H 0.136 2.134 -0.095
H 0.993 -0.122 1.030
H -0.274 -0.981 3.016
H -1.833 -0.840 2.059
H -0.960 -2.397 0.345
H 0.615 -2.569 1.269

### O=C(O)CC(=O)CC(=O)CCl

conformer	shape	energy above the lowest (kJ/mol)
1	O1-C2-O3-H12 -1°; O1-C2-C4-C5 -8°; C2-C4-C5-O6 -102°; C4-C5-C7-C8 -31°; C5-C7-C8-O9 70°	0.0
2	O1-C2-O3-H12 -1°; O1-C2-C4-C5 -14°; C2-C4-C5-O6 -138°; C4-C5-C7-C8 34°; C5-C7-C8-O9 31°	0.8
3	O1-C2-O3-H12 0°; O1-C2-C4-C5 -3°; C2-C4-C5-O6 -124°; C4-C5-C7-C8 149°; C5-C7-C8-O9 131°	1.3
4	O1-C2-O3-H12 -1°; O1-C2-C4-C5 -1°; C2-C4-C5-O6 -106°; C4-C5-C7-C8 -26°; C5-C7-C8-O9 67°	2.8

18
O=C(O)CC(=O)CC(=O)CCl conformer 1, 0.0 kJ/mol
O 1.214 1.233 0.492
C 0.429 1.809 -0.219
O 0.151 3.113 -0.100
C -0.352 1.167 -1.332
C 0.136 -0.250 -1.555
O 0.865 -0.512 -2.480
C -0.342 -1.356 -0.623
C -0.624 -0.911 0.795
O -1.565 -0.196 1.058
C 0.320 -1.378 1.879
Cl 0.263 -3.158 1.979
H 0.677 3.444 0.639
H -1.405 1.192 -1.053
H -0.207 1.738 -2.247
H 0.381 -2.165 -0.670
H -1.288 -1.711 -1.039
H 0.009 -0.971 2.834
H 1.339 -1.088 1.641

18
O=C(O)CC(=O)CC(=O)CCl conformer 2, 0.8 kJ/mol
O 0.378 1.133 1.239
C -0.293 1.767 0.461
O -0.979 2.860 0.821
C -0.493 1.457 -0.994
C 0.472 0.449 -1.587
O 0.943 0.647 -2.682
C 0.841 -0.802 -0.812
C -0.270 -1.367 0.047
O -1.432 -1.257 -0.256
C 0.211 -2.088 1.286
Cl -1.087 -2.871 2.181
H -0.829 2.983 1.767
H -0.447 2.370 -1.581
H -1.501 1.045 -1.090
H 1.136 -1.558 -1.541
H 1.713 -0.572 -0.198
H 0.947 -2.841 1.007
H 0.692 -1.354 1.930

18
O=C(O)CC(=O)CC(=O)CCl conformer 3, 1.3 kJ/mol
O -0.807 -2.575 0.667
C -0.747 -2.346 -0.512
O -0.760 -3.309 -1.450
C -0.654 -0.983 -1.143
C -0.705 0.149 -0.143
O -1.535 1.024 -0.240
C 0.326 0.175 0.966
C 0.655 1.587 1.395
O 0.662 1.926 2.553
C 0.970 2.622 0.329
Cl 1.771 1.923 -1.103
H -0.830 -4.150 -0.980
H -1.461 -0.863 -1.863
H 0.290 -0.928 -1.691
H 1.238 -0.333 0.651
H -0.074 -0.364 1.823
H 0.039 3.069 -0.009
H 1.623 3.377 0.751

18
O=C(O)CC(=O)CC(=O)CCl conformer 4, 2.8 kJ/mol
O 1.135 1.276 -0.493
C 1.495 0.237 -0.988
O 2.029 0.150 -2.211
C 1.403 -1.104 -0.314
C 0.815 -0.939 1.072
O 1.505 -1.032 2.057
C -0.683 -0.692 1.218
C -1.352 -0.026 0.032
O -1.451 -0.587 -1.032
C -1.874 1.366 0.303
Cl -2.623 2.109 -1.106
H 2.033 1.044 -2.578
H 2.400 -1.530 -0.226
H 0.786 -1.752 -0.936
H -1.141 -1.679 1.322
H -0.830 -0.145 2.147
H -2.608 1.321 1.107
H -1.038 1.984 0.626

### O=C(O)CC(=O)CC(=O)Cc1ccccc1

conformer	shape	energy above the lowest (kJ/mol)
1	O1-C2-O3-H17 -1°; O1-C2-C4-C5 -3°; C2-C4-C5-O6 -98°; C4-C5-C7-C8 -41°; C5-C7-C8-O9 76°	0.0
2	O1-C2-O3-H17 0°; O1-C2-C4-C5 5°; C2-C4-C5-O6 123°; C4-C5-C7-C8 -138°; C5-C7-C8-O9 -140°	1.1
3	O1-C2-O3-H17 0°; O1-C2-C4-C5 -4°; C2-C4-C5-O6 141°; C4-C5-C7-C8 -48°; C5-C7-C8-O9 7°	1.1
4	O1-C2-O3-H17 1°; O1-C2-C4-C5 1°; C2-C4-C5-O6 -103°; C4-C5-C7-C8 -172°; C5-C7-C8-O9 -108°	1.2
5	O1-C2-O3-H17 1°; O1-C2-C4-C5 18°; C2-C4-C5-O6 137°; C4-C5-C7-C8 -33°; C5-C7-C8-O9 -30°	1.2

### O=C(O)CC(=O)O

conformer	shape	energy above the lowest (kJ/mol)
1	O1-C2-O3-H8 0°; O1-C2-C4-C5 0°; C2-C4-C5-O6 -180°; C4-C5-O7-H11 0°; hydrogen bond O7-H···O1 1.76 Å	0.0
2	O1-C2-O3-H8 1°; O1-C2-C4-C5 -130°; C2-C4-C5-O6 -130°; C4-C5-O7-H11 180°	3.5
3	O1-C2-O3-H8 0°; O1-C2-C4-C5 -48°; C2-C4-C5-O6 -48°; C4-C5-O7-H11 178°	5.9
4	O1-C2-O3-H8 3°; O1-C2-C4-C5 -121°; C2-C4-C5-O6 139°; C4-C5-O7-H11 5°	15.0
5	O1-C2-O3-H8 -180°; O1-C2-C4-C5 -180°; C2-C4-C5-O6 -1°; C4-C5-O7-H11 0°; hydrogen bond O3-H···O6 1.73 Å	19.5

11
O=C(O)CC(=O)O conformer 1, 0.0 kJ/mol
O 1.005 1.383 -0.249
C 0.410 0.738 0.585
O 0.411 1.067 1.877
C -0.402 -0.498 0.330
C -0.511 -1.012 -1.102
O -1.157 -1.995 -1.331
O 0.125 -0.339 -2.058
H 0.949 1.865 1.968
H -0.001 -1.305 0.941
H -1.413 -0.328 0.698
H 0.586 0.423 -1.660

11
O=C(O)CC(=O)O conformer 2, 3.5 kJ/mol
O -0.796 -0.440 -2.131
C -0.622 0.123 -1.086
O -1.615 0.682 -0.369
C 0.713 0.333 -0.418
C 0.713 -0.079 1.032
O 1.105 0.592 1.946
O 0.239 -1.331 1.179
H -2.434 0.516 -0.853
H 1.451 -0.253 -0.960
H 0.977 1.386 -0.465
H 0.269 -1.529 2.124

11
O=C(O)CC(=O)O conformer 3, 5.9 kJ/mol
O -1.828 -0.433 0.618
C -0.989 0.423 0.658
O -1.001 1.436 1.542
C 0.174 0.526 -0.296
C 0.861 -0.809 -0.440
O 1.181 -1.512 0.477
O 1.115 -1.104 -1.728
H -1.789 1.313 2.087
H 0.902 1.248 0.068
H -0.202 0.864 -1.259
H 1.576 -1.952 -1.726

11
O=C(O)CC(=O)O conformer 4, 15.0 kJ/mol
O -0.610 0.017 2.184
C -0.378 -0.304 1.056
O -1.212 -1.107 0.339
C 0.835 0.084 0.256
C 0.573 0.854 -1.036
O 1.262 1.774 -1.366
O -0.431 0.419 -1.812
H -1.977 -1.293 0.899
H 1.484 0.688 0.878
H 1.359 -0.833 -0.024
H -0.904 -0.300 -1.372

### O=C(O)CC(=O)c1ccncc1

conformer	shape	energy above the lowest (kJ/mol)
1	O1-C2-O3-H13 0°; O1-C2-C4-C5 -130°; C2-C4-C5-O6 -118°; C4-C5-C7-C8 7°	0.0
2	O1-C2-O3-H13 -180°; O1-C2-C4-C5 180°; C2-C4-C5-O6 0°; C4-C5-C7-C8 -180°; hydrogen bond O3-H···O6 1.73 Å	1.1
3	O1-C2-O3-H13 3°; O1-C2-C4-C5 -96°; C2-C4-C5-O6 0°; C4-C5-C7-C8 1°	1.3
4	O1-C2-O3-H13 -2°; O1-C2-C4-C5 -9°; C2-C4-C5-O6 109°; C4-C5-C7-C8 -1°	1.5
5	O1-C2-O3-H13 1°; O1-C2-C4-C5 -136°; C2-C4-C5-O6 87°; C4-C5-C7-C8 -171°	5.5

19
O=C(O)CC(=O)c1ccncc1 conformer 1, 0.0 kJ/mol
O 2.934 -0.945 -0.610
C 2.403 0.125 -0.476
O 2.226 0.994 -1.486
C 1.859 0.678 0.817
C 0.439 1.204 0.685
O 0.191 2.372 0.881
C -0.643 0.238 0.320
C -0.431 -1.134 0.226
C -1.508 -1.950 -0.109
N -2.736 -1.494 -0.354
C -2.924 -0.172 -0.264
C -1.923 0.727 0.068
H 2.598 0.584 -2.277
H 2.479 1.518 1.125
H 1.915 -0.109 1.566
H 0.537 -1.580 0.405
H -1.374 -3.021 -0.184
H -3.927 0.177 -0.468
H -2.115 1.787 0.135

19
O=C(O)CC(=O)c1ccncc1 conformer 2, 1.1 kJ/mol
O -0.522 -3.644 -2.068
C -0.948 -2.883 -1.246
O -2.073 -3.113 -0.576
C -0.183 -1.596 -0.943
C -0.719 -0.637 0.092
O -1.753 -0.848 0.703
C 0.059 0.607 0.363
C -0.415 1.501 1.320
C 0.312 2.656 1.569
N 1.452 2.964 0.940
C 1.896 2.102 0.026
C 1.244 0.917 -0.299
H -2.229 -2.367 0.035
H -0.075 -1.066 -1.891
H 0.829 -1.891 -0.660
H -1.330 1.290 1.851
H -0.031 3.369 2.306
H 2.819 2.368 -0.471
H 1.665 0.268 -1.052

19
O=C(O)CC(=O)c1ccncc1 conformer 3, 1.3 kJ/mol
O -0.768 1.815 3.406
C -1.313 1.129 2.586
O -2.639 1.144 2.363
C -0.616 0.153 1.680
C -0.335 0.793 0.330
O -0.653 1.936 0.097
C 0.362 -0.040 -0.699
C 0.729 -1.364 -0.480
C 1.374 -2.054 -1.501
N 1.664 -1.520 -2.687
C 1.306 -0.246 -2.885
C 0.660 0.529 -1.935
H -3.007 1.826 2.939
H -1.229 -0.737 1.535
H 0.326 -0.141 2.141
H 0.529 -1.863 0.457
H 1.671 -3.085 -1.358
H 1.551 0.169 -3.854
H 0.386 1.555 -2.134

19
O=C(O)CC(=O)c1ccncc1 conformer 4, 1.5 kJ/mol
O -0.290 0.788 -2.448
C -0.678 1.649 -1.708
O -1.737 2.436 -1.977
C -0.056 2.009 -0.384
C 1.002 1.007 0.031
O 2.173 1.314 0.013
C 0.569 -0.349 0.487
C -0.765 -0.736 0.561
C -1.065 -2.016 1.015
N -0.143 -2.903 1.390
C 1.136 -2.520 1.313
C 1.541 -1.269 0.872
H -2.058 2.175 -2.849
H 0.423 2.981 -0.488
H -0.842 2.101 0.365
H -1.570 -0.075 0.274
H -2.094 -2.341 1.082
H 1.869 -3.253 1.623
H 2.584 -0.996 0.828

### O=C(S)CC(=O)[C@H]1CO1

conformer	shape	energy above the lowest (kJ/mol)
1	O1-C2-S3-H10 0°; O1-C2-C4-C5 -83°; C2-C4-C5-O6 -77°; C4-C5-C7-C8 -42°	0.0
2	O1-C2-S3-H10 2°; O1-C2-C4-C5 30°; C2-C4-C5-O6 -119°; C4-C5-C7-C8 -75°	2.4
3	O1-C2-S3-H10 -2°; O1-C2-C4-C5 -22°; C2-C4-C5-O6 113°; C4-C5-C7-C8 -60°	3.0
4	O1-C2-S3-H10 180°; O1-C2-C4-C5 10°; C2-C4-C5-O6 -107°; C4-C5-C7-C8 -72°	7.3
5	O1-C2-S3-H10 -6°; O1-C2-C4-C5 121°; C2-C4-C5-O6 131°; C4-C5-C7-C8 -33°	7.9

15
O=C(S)CC(=O)[C@H]1CO1 conformer 1, 0.0 kJ/mol
O -1.291 1.582 0.531
C -1.514 0.409 0.695
S -3.140 -0.291 0.681
C -0.417 -0.618 0.906
C 0.149 -1.039 -0.445
O -0.440 -1.811 -1.164
C 1.458 -0.456 -0.871
C 1.735 0.971 -0.651
O 2.340 -0.028 0.164
H -3.741 0.882 0.452
H 0.358 -0.169 1.523
H -0.814 -1.512 1.383
H 1.920 -0.969 -1.704
H 2.405 1.465 -1.341
H 0.992 1.585 -0.158

15
O=C(S)CC(=O)[C@H]1CO1 conformer 2, 2.4 kJ/mol
O 1.312 0.758 -1.181
C 0.394 0.041 -1.486
S -0.609 0.295 -2.929
C 0.019 -1.205 -0.713
C 0.351 -1.110 0.764
O 1.125 -1.866 1.301
C -0.400 -0.095 1.573
C -0.109 1.340 1.476
O -1.266 0.776 0.851
H 0.096 1.353 -3.344
H 0.581 -2.041 -1.129
H -1.048 -1.401 -0.828
H -0.787 -0.481 2.509
H -0.319 1.958 2.338
H 0.660 1.678 0.798

15
O=C(S)CC(=O)[C@H]1CO1 conformer 3, 3.0 kJ/mol
O -0.183 1.850 1.269
C 0.716 1.457 0.575
S 2.436 1.622 0.997
C 0.491 0.801 -0.774
C -0.919 0.254 -0.842
O -1.761 0.704 -1.581
C -1.232 -0.899 0.058
C -0.470 -2.145 -0.095
O -0.222 -1.264 0.994
H 2.185 2.277 2.136
H 0.610 1.551 -1.554
H 1.231 0.013 -0.923
H -2.253 -0.941 0.414
H -0.948 -3.080 0.162
H 0.320 -2.199 -0.835

15
O=C(S)CC(=O)[C@H]1CO1 conformer 4, 7.3 kJ/mol
O 1.367 -1.286 0.718
C 1.400 -0.092 0.869
S 2.175 0.580 2.322
C 0.849 0.899 -0.134
C 0.044 0.232 -1.235
O 0.469 0.127 -2.360
C -1.351 -0.211 -0.911
C -1.623 -1.361 -0.040
O -1.788 -0.021 0.432
H 1.961 1.868 2.030
H 1.689 1.414 -0.600
H 0.226 1.623 0.392
H -2.073 0.032 -1.682
H -0.797 -1.903 0.393
H -2.547 -1.901 -0.194